Calculated conformers (gas phase, atoms numbered as in the SMILES, hydrogens last, from a machine-learned potential, ±0.4 kJ/mol)

CC(=O)N[C@@H](CO)CCCO:

| conformer | shape | relative energy (kJ/mol) |
| --- | --- | --- |
| 1 | C1-C2-N4-C5 -179°; C2-N4-C5-C6 140°; N4-C5-C6-O7 56°; C5-C6-O7-H19 -175°; N4-C5-C8-C9 60°; hydrogen bond O11-H···O3 1.88 Å | 0.00 |
| 2 | C1-C2-N4-C5 -172°; C2-N4-C5-C6 -55°; N4-C5-C6-O7 89°; C5-C6-O7-H19 -59°; N4-C5-C8-C9 164°; hydrogen bond O7-H···O3 1.78 Å; hydrogen bond O11-H···O7 1.94 Å | 5.80 |
| 3 | C1-C2-N4-C5 -177°; C2-N4-C5-C6 80°; N4-C5-C6-O7 58°; C5-C6-O7-H19 -153°; N4-C5-C8-C9 -77°; hydrogen bond N4-H···O11 1.93 Å; hydrogen bond O11-H···O7 1.93 Å | 8.79 |
| 4 | C1-C2-N4-C5 -175°; C2-N4-C5-C6 132°; N4-C5-C6-O7 56°; C5-C6-O7-H19 76°; N4-C5-C8-C9 63° | 13.02 |
| 5 | C1-C2-N4-C5 -175°; C2-N4-C5-C6 -54°; N4-C5-C6-O7 88°; C5-C6-O7-H19 -58°; N4-C5-C8-C9 176°; hydrogen bond O7-H···O3 1.82 Å | 14.10 |

CC(=O)N[C@@H](CO)CCF:

| conformer | shape | relative energy (kJ/mol) |
| --- | --- | --- |
| 1 | C1-C2-N4-C5 -176°; C2-N4-C5-C6 82°; N4-C5-C6-O7 180°; C5-C6-O7-H18 79°; N4-C5-C8-C9 -70° | 0.00 |
| 2 | C1-C2-N4-C5 173°; C2-N4-C5-C6 85°; N4-C5-C6-O7 56°; C5-C6-O7-H18 -64°; N4-C5-C8-C9 -64° | 1.10 |
| 3 | C1-C2-N4-C5 -178°; C2-N4-C5-C6 142°; N4-C5-C6-O7 55°; C5-C6-O7-H18 77°; N4-C5-C8-C9 64° | 1.22 |
| 4 | C1-C2-N4-C5 -179°; C2-N4-C5-C6 83°; N4-C5-C6-O7 -50°; C5-C6-O7-H18 -28°; N4-C5-C8-C9 70°; hydrogen bond O7-H···O3 2.04 Å | 2.49 |
| 5 | C1-C2-N4-C5 -166°; C2-N4-C5-C6 -47°; N4-C5-C6-O7 85°; C5-C6-O7-H18 -66°; N4-C5-C8-C9 -45°; hydrogen bond O7-H···O3 1.80 Å | 2.78 |

CC(=O)N[C@@H](CO)CF:

| conformer | shape | relative energy (kJ/mol) |
| --- | --- | --- |
| 1 | C1-C2-N4-C5 -170°; C2-N4-C5-C6 -55°; N4-C5-C6-O7 88°; C5-C6-O7-H17 -59°; N4-C5-C8-F9 62°; hydrogen bond O7-H···O3 1.83 Å | 0.00 |
| 2 | C1-C2-N4-C5 180°; C2-N4-C5-C6 160°; N4-C5-C6-O7 48°; C5-C6-O7-H17 61°; N4-C5-C8-F9 -70° | 1.44 |
| 3 | C1-C2-N4-C5 170°; C2-N4-C5-C6 57°; N4-C5-C6-O7 -92°; C5-C6-O7-H17 58°; N4-C5-C8-F9 50°; hydrogen bond O7-H···O3 1.85 Å | 2.57 |
| 4 | C1-C2-N4-C5 176°; C2-N4-C5-C6 154°; N4-C5-C6-O7 53°; C5-C6-O7-H17 175°; N4-C5-C8-F9 177° | 5.56 |
| 5 | C1-C2-N4-C5 -176°; C2-N4-C5-C6 82°; N4-C5-C6-O7 -177°; C5-C6-O7-H17 171°; N4-C5-C8-F9 -55° | 7.78 |

CC(=O)N[C@@H](CO)COc1ccccc1:

| conformer | shape | relative energy (kJ/mol) |
| --- | --- | --- |
| 1 | C1-C2-N4-C5 170°; C2-N4-C5-C6 54°; N4-C5-C6-O7 -90°; C5-C6-O7-H23 59°; N4-C5-C8-O9 51°; hydrogen bond O7-H···O3 1.83 Å | 0.00 |
| 2 | C1-C2-N4-C5 172°; C2-N4-C5-C6 58°; N4-C5-C6-O7 -90°; C5-C6-O7-H23 55°; N4-C5-C8-O9 44°; hydrogen bond O7-H···O3 1.84 Å | 2.51 |
| 3 | C1-C2-N4-C5 168°; C2-N4-C5-C6 62°; N4-C5-C6-O7 -89°; C5-C6-O7-H23 53°; N4-C5-C8-O9 44°; hydrogen bond O7-H···O3 1.84 Å | 2.59 |
| 4 | C1-C2-N4-C5 -171°; C2-N4-C5-C6 -55°; N4-C5-C6-O7 88°; C5-C6-O7-H23 -59°; N4-C5-C8-O9 61°; hydrogen bond O7-H···O3 1.82 Å | 3.01 |
| 5 | C1-C2-N4-C5 176°; C2-N4-C5-C6 155°; N4-C5-C6-O7 54°; C5-C6-O7-H23 175°; N4-C5-C8-O9 177° | 5.18 |